## Conformers (calculated, gas phase, atoms numbered as in the SMILES, hydrogens last, machine-learned potential, ±0.1 kcal/mol)

### CP(C)CC(=O)[C@H](O)C(=O)O

conformer,shape,ΔE (kcal/mol)
1,C1-P2-C4-C5 179°; P2-C4-C5-O6 -94°; C4-C5-C7-O8 -173°; C5-C7-O8-H21 -1°; C5-C7-C9-O10 -64°; hydrogen bond O8-H···O6 1.92 Å; hydrogen bond O11-H···O8 1.89 Å,0.00
2,C1-P2-C4-C5 57°; P2-C4-C5-O6 -79°; C4-C5-C7-O8 -173°; C5-C7-O8-H21 -2°; C5-C7-C9-O10 -66°; hydrogen bond O8-H···O6 1.90 Å; hydrogen bond O11-H···O8 1.90 Å,0.41
3,C1-P2-C4-C5 -180°; P2-C4-C5-O6 24°; C4-C5-C7-O8 -174°; C5-C7-O8-H21 -1°; C5-C7-C9-O10 -65°; hydrogen bond O8-H···O6 1.92 Å; hydrogen bond O11-H···O8 1.90 Å,2.31

### CC(=O)CC(=O)OCCCO

conformer,shape,ΔE (kcal/mol)
1,C1-C2-C4-C5 176°; C2-C4-C5-O6 -98°; C4-C5-O7-C8 -173°; C5-O7-C8-C9 78°; O7-C8-C9-C10 75°; hydrogen bond O11-H···O3 2.05 Å,0.00
2,C1-C2-C4-C5 57°; C2-C4-C5-O6 -122°; C4-C5-O7-C8 178°; C5-O7-C8-C9 100°; O7-C8-C9-C10 -88°; hydrogen bond O11-H···O6 1.97 Å,0.36
3,C1-C2-C4-C5 -73°; C2-C4-C5-O6 9°; C4-C5-O7-C8 180°; C5-O7-C8-C9 -83°; O7-C8-C9-C10 -62°,1.14
4,C1-C2-C4-C5 66°; C2-C4-C5-O6 5°; C4-C5-O7-C8 -179°; C5-O7-C8-C9 180°; O7-C8-C9-C10 64°,1.45
5,C1-C2-C4-C5 68°; C2-C4-C5-O6 -4°; C4-C5-O7-C8 176°; C5-O7-C8-C9 -82°; O7-C8-C9-C10 -62°,1.55

### C1CCN[C@]23CCC[C@H]2OC[C@@H]3CC1

conformer,shape,ΔE (kcal/mol)
1,differs in other angles,0.00
2,differs in other angles,0.36
3,differs in other angles,2.95
4,differs in other angles,3.09
5,differs in other angles,3.62

### O=[N+]([O-])[C@H]1C[C@@H]2CC[C@H]2[C@@H]2CCCCOC[C@H]21

conformer,shape,ΔE (kcal/mol)
1,O1-N2-C4-C5 -89°; N2 on C4 axial; C7 on C6 equatorial; C8 on C9 equatorial; C11 on C10 equatorial; C16 on C17 equatorial,0.00
2,O1-N2-C4-C5 -108°; N2 on C4 axial; C7 on C6 equatorial; C8 on C9 equatorial; C11 on C10 equatorial; C16 on C17 equatorial,0.22
3,O1-N2-C4-C5 54°; N2 on C4 axial; C7 on C6 equatorial; C8 on C9 equatorial; C11 on C10 equatorial; C16 on C17 equatorial,2.13
4,O1-N2-C4-C5 -30°,3.31

### O=[N+]([O-])[C@H]1C[C@@H]2CC[C@H]2[C@@H]2CCCCOC[C@@H]21

conformer,shape,ΔE (kcal/mol)
1,O1-N2-C4-C5 -130°; N2 on C4 axial; C7 on C6 equatorial; C8 on C9 equatorial; C11 on C10 equatorial; C16 on C17 axial,0.00
2,O1-N2-C4-C5 -127°; N2 on C4 axial; C7 on C6 equatorial; C8 on C9 equatorial; C11 on C10 equatorial; C16 on C17 axial,0.33
3,O1-N2-C4-C5 -125°; N2 on C4 axial; C7 on C6 equatorial; C8 on C9 equatorial; C11 on C10 equatorial; C16 on C17 axial,0.75
4,O1-N2-C4-C5 -52°,2.55

### C=CCC(=O)C(=O)C[C@H]1CO1

conformer,shape,ΔE (kcal/mol)
1,C1-C2-C3-C4 -128°; C2-C3-C4-O5 -2°; C3-C4-C6-O7 -22°; C4-C6-C8-C9 -83°; C6-C8-C9-C10 -46°,0.00
2,C1-C2-C3-C4 126°; C2-C3-C4-O5 3°; C3-C4-C6-O7 -23°; C4-C6-C8-C9 -84°; C6-C8-C9-C10 -45°,0.13
3,C1-C2-C3-C4 128°; C2-C3-C4-O5 5°; C3-C4-C6-O7 3°; C4-C6-C8-C9 169°; C6-C8-C9-C10 -151°,0.66
4,C1-C2-C3-C4 -126°; C2-C3-C4-O5 -6°; C3-C4-C6-O7 5°; C4-C6-C8-C9 168°; C6-C8-C9-C10 -150°,0.66
5,C1-C2-C3-C4 -127°; C2-C3-C4-O5 -7°; C3-C4-C6-O7 1°; C4-C6-C8-C9 179°; C6-C8-C9-C10 95°,0.72